Distorted molecules, computed positions (Å) and forces (eV/Å, ±0.009). Atoms in the order of the SMILES, hydrogens last

**COc1ccc(CC(O)(O)Br)cc1**

Energy above the relaxed shape: 4.708 eV

24
positions, forces
C 1.009 -4.136 -0.548 0.332 1.767 -9.092
O 0.537 -3.496 0.435 -3.724 7.111 4.312
C 0.177 -1.965 0.104 -1.593 -3.230 1.824
C 0.281 -1.331 -1.153 -0.584 -3.010 6.667
C -0.221 -0.159 -1.115 -1.477 10.047 -2.974
C -0.697 0.683 -0.018 0.931 -4.037 -2.301
C -1.129 2.003 -0.246 -0.461 4.559 4.300
C -0.055 3.182 0.301 0.653 -8.819 -2.087
O -0.520 4.319 0.246 -2.931 4.590 -0.386
O 0.462 2.808 1.466 0.149 1.142 2.422
Br 1.514 2.921 -0.994 0.586 0.261 -0.705
C -0.900 -0.002 1.136 0.466 -1.422 -0.185
C -0.609 -1.373 1.129 3.126 -1.852 1.532
H 1.779 -3.554 -1.065 1.256 -0.500 0.402
H 1.268 -5.074 -0.317 1.068 -3.399 0.807
H 0.344 -4.136 -1.594 0.333 -0.653 2.400
H 0.632 -1.771 -1.919 2.551 -2.857 -5.452
H -0.113 0.543 -2.102 -0.365 -2.006 2.101
H -1.301 2.327 -1.211 -0.869 0.143 -1.933
H -1.997 2.178 0.521 1.087 0.111 -1.833
H 0.090 4.902 0.655 0.760 1.324 0.635
H 0.858 1.946 1.423 0.188 -0.496 -0.281
H -1.210 0.471 2.021 -0.713 0.453 1.010
H -0.519 -1.959 2.095 -0.770 0.772 -1.183

Bond to hydrogen, length, relaxed length, force on H away from its neighbour:
C1–H14 1.095 1.092 0.428
C1–H15 1.000 1.084 3.651
C1–H16 1.239 1.090 -2.204
C4–H17 0.951 1.078 6.658
C5–H18 1.216 1.082 -2.896
C7–H19 1.032 1.087 1.997
C7–H20 1.171 1.092 -1.989
O9–H21 0.938 0.963 1.595
O10–H22 0.950 0.963 0.541
C12–H23 1.050 1.083 1.266
C13–H24 1.133 1.081 -1.469

**CC(C)C/C(O)=C/C=O**

Energy above the relaxed shape: 0.239 eV

21
positions, forces
C 0.702 0.413 1.751 0.565 0.117 -5.805
C 0.018 -0.827 1.107 0.097 0.218 0.814
C 0.628 -2.096 1.687 -0.061 -0.045 -0.029
C 0.104 -0.868 -0.423 0.126 0.249 0.145
C -0.577 0.289 -1.071 -0.002 0.046 -0.028
O -1.873 0.363 -0.808 0.005 0.005 -0.009
C 0.051 1.210 -1.859 -0.013 -0.028 0.019
C -0.689 2.296 -2.432 0.017 0.001 0.001
O -1.901 2.470 -2.259 -0.014 0.004 0.000
H 1.770 0.402 1.407 -0.682 0.026 0.629
H 0.275 1.328 1.267 0.241 -0.548 0.722
H 0.627 0.442 2.750 -0.283 0.063 3.538
H -1.039 -0.790 1.376 -0.043 -0.064 -0.034
H 1.683 -2.169 1.420 0.010 0.000 0.001
H 0.122 -2.986 1.312 0.009 -0.031 0.007
H 0.558 -2.099 2.775 -0.001 -0.009 -0.023
H 1.149 -0.890 -0.736 0.014 -0.003 -0.020
H -0.376 -1.782 -0.784 0.008 0.005 0.062
H -2.209 1.167 -1.284 0.010 -0.010 0.008
H 1.107 1.120 -2.053 0.002 0.003 0.003
H -0.137 3.009 -3.058 -0.003 0.001 -0.004

Bond to hydrogen, length, relaxed length, force on H away from its neighbour:
C1–H10 1.122 1.091 -0.842
C1–H11 1.120 1.090 -0.852
C1–H12 1.002 1.091 3.550
C2–H13 1.091 1.091 0.031
C3–H14 1.091 1.091 0.009
C3–H15 1.090 1.090 0.019
C3–H16 1.090 1.090 -0.023
C4–H17 1.091 1.091 0.019
C4–H18 1.094 1.094 -0.028
O6–H19 0.993 0.993 -0.015
C7–H20 1.077 1.077 0.001
C8–H21 1.098 1.098 0.001

**CB(C)Cc1ccc(C(F)(F)F)cc1**

Energy above the relaxed shape: 6.778 eV

26
positions, forces
C 1.853 -0.566 -1.415 -1.436 -3.303 -12.138
B 2.188 0.416 -0.602 5.958 10.653 7.631
C 3.707 1.202 -0.591 -0.614 -8.004 -1.240
C 1.433 1.090 0.602 -3.779 -1.249 0.626
C 0.019 0.444 0.541 -0.786 2.456 -1.840
C -0.306 -0.648 1.247 -3.595 -3.875 3.646
C -1.716 -1.163 1.288 4.177 0.149 -1.574
C -2.647 -0.637 0.393 -3.452 -10.279 8.168
C -4.037 -1.373 0.499 3.618 3.068 1.550
F -4.858 -0.822 1.407 0.045 -0.429 0.330
F -4.526 -1.177 -0.635 -3.098 -0.308 -4.146
F -3.875 -2.640 0.748 -0.399 -1.228 0.402
C -2.375 0.395 -0.191 1.838 13.179 -9.976
C -1.057 0.956 -0.345 0.303 -3.234 4.310
H 2.684 -0.854 -2.194 -1.298 0.699 1.309
H 1.623 -1.432 -1.038 -1.709 -4.771 2.478
H 0.904 -0.311 -2.142 2.011 -0.393 1.931
H 4.045 1.966 -0.055 0.804 2.801 3.019
H 4.533 0.261 -0.615 -1.842 2.328 0.537
H 3.844 1.468 -1.554 0.393 1.138 -3.710
H 1.867 0.791 1.589 0.015 0.197 -0.855
H 1.172 2.166 0.684 1.089 -0.387 -0.573
H 0.267 -1.194 2.083 -0.085 1.269 -1.704
H -1.842 -2.155 1.697 -0.252 0.262 0.505
H -3.147 1.176 -0.998 1.716 -2.956 2.739
H -0.985 1.915 -0.684 0.373 2.219 -1.424

Bond to hydrogen, length, relaxed length, force on H away from its neighbour:
C1–H15 1.175 1.088 -1.957
C1–H16 0.972 1.094 5.616
C1–H17 1.222 1.095 -2.792
C3–H18 0.993 1.089 4.060
C3–H19 1.252 1.093 -2.974
C3–H20 1.008 1.095 3.897
C4–H21 1.119 1.096 -0.801
C4–H22 1.110 1.096 -0.673
C6–H23 1.151 1.082 -1.882
C7–H24 1.080 1.081 -0.020
C13–H25 1.363 1.081 -4.288
C14–H26 1.020 1.084 2.587

**C#CCCC(=O)C[C@H](O)SC**

Energy above the relaxed shape: 0.396 eV

23
positions, forces
C 2.376 0.292 -2.415 0.878 -0.634 2.488
C 2.774 -0.011 -1.294 -0.885 0.458 -2.251
C 3.167 -0.442 0.033 -0.038 2.674 1.291
C 2.102 -1.207 0.762 -1.588 -0.954 -0.370
C 0.827 -0.360 0.945 1.434 0.653 1.185
O 0.883 0.597 1.726 -0.430 -1.015 -0.978
C -0.373 -0.719 0.149 -0.053 0.010 -1.093
C -1.480 0.314 0.298 -0.305 -1.236 -0.923
O -1.929 0.395 1.591 0.717 0.686 2.061
S -2.859 -0.245 -0.726 -0.080 0.324 -0.240
C -3.935 1.199 -0.519 1.104 -0.402 3.123
H 2.063 0.583 -3.371 -0.187 0.174 -0.580
H 3.427 0.490 0.661 -0.427 -1.252 -0.923
H 4.056 -0.994 -0.012 1.273 -0.924 -0.145
H 1.844 -2.128 0.192 0.158 0.521 0.305
H 2.428 -1.517 1.748 0.187 0.099 0.152
H -0.046 -0.808 -0.915 -0.133 0.210 0.611
H -0.719 -1.732 0.395 0.007 0.229 0.255
H -1.162 1.270 -0.066 0.343 0.640 -0.308
H -1.163 0.750 2.115 -0.954 -0.420 -0.585
H -4.168 1.314 0.593 0.259 -0.202 -1.467
H -3.461 2.096 -0.837 0.354 0.631 -0.516
H -4.819 1.009 -1.024 -1.631 -0.265 -1.090

Bond to hydrogen, length, relaxed length, force on H away from its neighbour:
C1–H12 1.047 1.062 0.634
C3–H13 1.154 1.090 -1.610
C3–H14 1.047 1.090 1.574
C4–H15 1.113 1.089 -0.624
C4–H16 1.084 1.090 0.166
C7–H17 1.117 1.094 -0.638
C7–H18 1.098 1.094 -0.156
C8–H19 1.071 1.094 0.778
O9–H20 0.994 0.965 -1.194
C11–H21 1.142 1.086 -1.502
C11–H22 1.063 1.087 0.845
C11–H23 1.036 1.087 1.972

**C=C[C@H](S/C=C\C=O)C(=C)C**

Energy above the relaxed shape: 1.370 eV

23
positions, forces
C -0.555 -2.482 0.878 -5.547 -2.984 -0.184
C -1.006 -1.875 -0.189 1.509 1.700 -0.993
C -0.309 -0.788 -1.002 2.550 -1.289 -0.883
S 1.433 -0.366 -0.291 -2.194 0.241 0.041
C 0.812 0.494 1.121 4.721 0.230 1.773
C 1.761 0.875 2.117 -5.089 0.820 -0.925
C 3.158 0.705 2.047 -0.704 -0.034 0.913
O 3.862 1.083 2.941 1.530 0.638 1.143
C -1.078 0.443 -1.266 -2.243 -0.219 0.845
C -2.210 0.670 -0.568 0.945 -0.609 0.347
C -0.739 1.346 -2.362 3.993 -1.875 -1.996
H -1.231 -3.260 1.398 1.145 1.194 -1.072
H 0.267 -2.291 1.356 4.650 1.236 2.324
H -1.909 -2.130 -0.627 -1.745 -0.598 -0.562
H 0.056 -1.248 -1.990 -0.755 0.573 1.136
H -0.208 0.755 1.191 -0.920 0.066 -0.001
H 1.364 1.477 2.988 0.588 -0.854 -1.042
H 3.537 0.184 1.231 0.997 -1.014 -1.851
H -2.759 1.541 -0.830 -0.653 0.468 0.143
H -2.509 0.030 0.271 -0.049 0.374 -0.463
H -1.284 2.183 -2.564 -2.043 2.047 0.236
H -0.678 0.823 -3.365 -0.112 0.139 1.071
H 0.310 1.712 -2.232 -0.568 -0.248 -0.006

Bond to hydrogen, length, relaxed length, force on H away from its neighbour:
C1–H12 1.154 1.080 -1.958
C1–H13 0.970 1.081 5.330
C2–H14 1.036 1.086 1.907
C3–H15 1.149 1.095 -1.446
C5–H16 1.055 1.084 0.906
C6–H17 1.131 1.081 -1.464
C7–H18 1.040 1.105 2.324
C10–H19 1.062 1.081 0.686
C10–H20 1.097 1.081 -0.559
C11–H21 1.019 1.087 2.727
C11–H22 1.133 1.092 -1.018
C11–H23 1.119 1.091 -0.615

**C=CC[C@H]1C=CCC[C@@H]1F**

Energy above the relaxed shape: 1.395 eV

23
positions, forces
C 2.756 0.863 2.011 3.833 -1.407 4.102
C 2.432 0.901 0.779 -1.325 0.897 -3.846
C 1.080 1.350 0.392 -1.195 -2.696 -1.937
C 0.323 0.166 -0.444 -2.047 3.109 3.143
C 0.061 -1.014 0.390 -0.900 -0.738 1.346
C -1.128 -1.674 0.426 3.209 0.497 0.163
C -2.217 -1.446 -0.470 -1.749 3.964 -0.085
C -1.788 -0.436 -1.558 -0.842 -0.413 -2.246
C -0.993 0.719 -1.046 0.410 -2.362 3.685
F -0.756 1.628 -1.941 0.820 2.235 -3.145
H 2.065 1.018 2.863 0.608 0.084 -0.766
H 3.859 0.547 2.216 -2.163 0.582 0.206
H 3.101 0.682 -0.084 -0.255 0.135 1.027
H 1.078 2.168 -0.288 0.176 0.872 -0.382
H 0.432 1.530 1.209 -0.378 0.496 1.078
H 0.977 -0.127 -1.134 2.506 -0.861 -3.489
H 0.872 -1.288 1.095 -0.677 0.020 -0.471
H -1.165 -2.472 1.087 -0.313 -1.407 1.215
H -3.059 -0.945 0.115 0.772 -0.462 -0.512
H -2.691 -2.280 -0.869 -0.367 -1.684 -0.806
H -1.195 -0.936 -2.378 -0.352 0.253 0.900
H -2.635 0.029 -2.111 0.098 -0.593 0.474
H -1.571 1.254 -0.274 0.130 -0.520 0.347

Bond to hydrogen, length, relaxed length, force on H away from its neighbour:
C1–H11 1.108 1.083 -0.957
C1–H12 1.166 1.081 -2.168
C2–H13 1.114 1.085 -0.976
C3–H14 1.064 1.092 0.914
C3–H15 1.058 1.092 1.148
C4–H16 0.995 1.097 4.321
C5–H17 1.109 1.083 -0.799
C6–H18 1.037 1.083 1.869
C7–H19 1.141 1.094 -1.035
C7–H20 1.039 1.091 1.829
C8–H21 1.129 1.091 -0.951
C8–H22 1.113 1.089 -0.558
C9–H23 1.103 1.094 -0.077

**COC[C@H]1CC[C@@H]([SiH3])C1=O**

Energy above the relaxed shape: 5.313 eV

24
positions, forces
C 2.777 1.540 -0.681 -7.079 3.152 -2.413
O 1.377 0.720 -0.499 3.661 3.704 -0.174
C 0.428 1.772 -0.698 -3.095 -15.158 -6.793
C -0.938 0.841 -0.360 -1.734 3.516 -1.894
C -1.217 -0.439 -1.154 4.381 -0.306 2.969
C -1.843 -1.313 -0.002 -2.232 -1.214 -9.003
C -1.102 -0.965 1.094 -2.259 -4.838 7.296
Si 0.306 -2.050 1.582 1.428 -1.010 0.244
C -0.886 0.377 1.045 2.543 5.644 0.205
O -0.530 1.155 1.911 -0.314 -0.279 0.865
H 2.704 1.933 -1.789 0.022 -0.448 2.079
H 2.742 2.416 0.005 0.470 -1.120 -0.252
H 3.487 0.881 -0.718 4.113 -3.577 0.842
H 0.364 2.471 -0.181 0.084 10.953 8.970
H 0.327 2.022 -1.706 0.228 0.487 -1.837
H -1.926 1.551 -0.369 2.156 -1.371 -0.183
H -0.193 -0.839 -1.445 -1.036 0.195 0.468
H -1.720 -0.400 -2.019 -2.311 0.492 -2.865
H -2.866 -1.044 -0.203 -0.923 0.634 1.660
H -1.903 -2.273 -0.493 0.752 -1.110 0.904
H -1.848 -1.261 1.962 1.623 0.938 -0.507
H 1.159 -2.146 0.352 0.140 0.137 0.570
H 1.002 -1.543 2.881 -0.570 -0.372 -1.253
H -0.138 -3.503 1.769 -0.047 0.949 0.101

Bond to hydrogen, length, relaxed length, force on H away from its neighbour:
C1–H11 1.178 1.093 -2.106
C1–H12 1.113 1.094 -1.051
C1–H13 0.969 1.086 5.412
C3–H14 0.872 1.096 14.096
C3–H15 1.043 1.097 1.869
C4–H16 1.217 1.095 -2.549
C5–H17 1.137 1.089 -1.121
C5–H18 1.001 1.088 3.655
C6–H19 1.077 1.092 0.725
C6–H20 1.080 1.090 0.534
C7–H21 1.182 1.091 -1.631
Si8–H22 1.500 1.475 -0.397
Si8–H23 1.558 1.473 -1.420
Si8–H24 1.531 1.477 -0.875

**OCC[C@H](Cl)CC(F)(F)F**

Energy above the relaxed shape: 0.241 eV

18
positions, forces
O 0.900 -2.000 1.477 -0.023 1.240 -2.337
C -0.411 -1.519 1.579 -1.370 -1.063 -0.140
C -0.706 -0.613 0.397 1.102 -0.289 0.096
C 0.241 0.583 0.361 -1.080 -0.356 -0.502
Cl 0.011 1.531 1.799 -0.241 0.938 1.219
C 0.009 1.495 -0.815 -0.264 0.697 -0.192
C 0.410 0.954 -2.134 -0.522 -1.023 -1.439
F 1.620 0.402 -2.107 0.251 0.155 0.001
F -0.428 -0.028 -2.589 0.326 0.600 0.333
F 0.403 1.902 -3.095 0.081 -0.255 0.552
H 1.126 -2.498 2.213 0.468 -1.290 2.011
H -1.167 -2.368 1.555 0.816 0.825 0.073
H -0.540 -0.986 2.512 -0.155 0.196 0.211
H -1.721 -0.265 0.473 -0.459 0.129 -0.126
H -0.557 -1.174 -0.530 -0.215 0.002 0.160
H 1.247 0.271 0.426 1.035 -0.505 -0.258
H -1.017 1.843 -0.886 -0.299 -0.315 0.054
H 0.562 2.411 -0.719 0.550 0.317 0.285

Bond to hydrogen, length, relaxed length, force on H away from its neighbour:
O1–H11 0.917 0.958 2.430
C2–H12 1.137 1.093 -1.160
C2–H13 1.082 1.091 0.297
C3–H14 1.076 1.092 0.466
C3–H15 1.094 1.089 -0.166
C4–H16 1.055 1.085 1.120
C6–H17 1.086 1.089 0.178
C6–H18 1.074 1.088 0.579